Computed tautomers (isolated molecules, 298.15 K, from a machine-learned potential, ±0.016 eV)

{"tautomer_a": "COC(O)=NCS", "tautomer_b": "COC(=O)NCS", "delta_h_a_to_b_ev": -0.836, "delta_g_a_to_b_ev": -0.866, "b_at_equilibrium": ">99"}
{"tautomer_a": "COCC(O)=NCCN", "tautomer_b": "COCC(=O)NCCN", "delta_h_a_to_b_ev": -0.610, "delta_g_a_to_b_ev": -0.668, "b_at_equilibrium": ">99"}
{"tautomer_a": "COC=C(O)NCCN", "tautomer_b": "COCC(=O)NCCN", "delta_h_a_to_b_ev": -1.073, "delta_g_a_to_b_ev": -1.120, "b_at_equilibrium": ">99"}
{"tautomer_a": "C=C(O)OC(=O)C=O", "tautomer_b": "CC(=O)OC(=O)C=O", "delta_h_a_to_b_ev": -0.878, "delta_g_a_to_b_ev": -0.911, "b_at_equilibrium": ">99"}
{"tautomer_a": "OOCC(O)=CC1CC1", "tautomer_b": "O=C(COO)CC1CC1", "delta_h_a_to_b_ev": -0.422, "delta_g_a_to_b_ev": -0.433, "b_at_equilibrium": ">99"}
{"tautomer_a": "OOC=C(O)CC1CC1", "tautomer_b": "O=C(COO)CC1CC1", "delta_h_a_to_b_ev": -0.372, "delta_g_a_to_b_ev": -0.336, "b_at_equilibrium": ">99"}
{"tautomer_a": "C=C(O)CC(=N)C(O)O", "tautomer_b": "CC(=O)CC(N)C(=O)O", "delta_h_a_to_b_ev": -1.381, "delta_g_a_to_b_ev": -1.406, "b_at_equilibrium": ">99"}
{"tautomer_a": "CC(=O)C=C(N)C(O)O", "tautomer_b": "CC(=O)CC(N)C(=O)O", "delta_h_a_to_b_ev": -0.600, "delta_g_a_to_b_ev": -0.573, "b_at_equilibrium": ">99"}
{"tautomer_a": "C=C(O)C=C(N)C(O)O", "tautomer_b": "CC(=O)CC(N)C(=O)O", "delta_h_a_to_b_ev": -1.331, "delta_g_a_to_b_ev": -1.332, "b_at_equilibrium": ">99"}
{"tautomer_a": "CC(=O)CC(=N)C(O)O", "tautomer_b": "CC(=O)CC(N)C(=O)O", "delta_h_a_to_b_ev": -0.873, "delta_g_a_to_b_ev": -0.857, "b_at_equilibrium": ">99"}
{"tautomer_a": "CC(O)=NCP(C)C", "tautomer_b": "CC(=O)NCP(C)C", "delta_h_a_to_b_ev": -0.570, "delta_g_a_to_b_ev": -0.595, "b_at_equilibrium": ">99"}
{"tautomer_a": "C=C(O)NCP(C)C", "tautomer_b": "CC(=O)NCP(C)C", "delta_h_a_to_b_ev": -1.078, "delta_g_a_to_b_ev": -1.097, "b_at_equilibrium": ">99"}
{"tautomer_a": "NC1=NN=C(N)C1", "tautomer_b": "Nc1cc(N)[nH]n1", "delta_h_a_to_b_ev": -0.369, "delta_g_a_to_b_ev": -0.411, "b_at_equilibrium": ">99"}
{"tautomer_a": "N=c1cc(N)[nH][nH]1", "tautomer_b": "Nc1cc(N)[nH]n1", "delta_h_a_to_b_ev": -0.699, "delta_g_a_to_b_ev": -0.739, "b_at_equilibrium": ">99"}
{"tautomer_a": "N=C1CC(N)=NN1", "tautomer_b": "Nc1cc(N)[nH]n1", "delta_h_a_to_b_ev": -0.402, "delta_g_a_to_b_ev": -0.429, "b_at_equilibrium": ">99"}
{"tautomer_a": "N=C1CC(=N)NN1", "tautomer_b": "Nc1cc(N)[nH]n1", "delta_h_a_to_b_ev": -0.828, "delta_g_a_to_b_ev": -0.872, "b_at_equilibrium": ">99"}
{"tautomer_a": "C#CC1=C(O)CC1", "tautomer_b": "C#CC1CCC1=O", "delta_h_a_to_b_ev": -0.334, "delta_g_a_to_b_ev": -0.344, "b_at_equilibrium": ">99"}
{"tautomer_a": "C#CC1CC=C1O", "tautomer_b": "C#CC1CCC1=O", "delta_h_a_to_b_ev": -0.619, "delta_g_a_to_b_ev": -0.623, "b_at_equilibrium": ">99"}